# Vibrations of C[C@@H](CCS(C)(=O)=O)O[N+](=O)[O-], C5H11NO5S, calculated (isolated molecules, harmonic)

Frequencies (harmonic, cm-1): 23, 36, 76, 92, 131, 176, 201, 204, 220, 244, 272, 315, 368, 388, 427, 470, 494, 558, 580, 684, 724, 771, 776, 819, 876, 902, 934, 952, 982, 984, 1038, 1089, 1131, 1168, 1178, 1198, 1267, 1314, 1338, 1354, 1356, 1370, 1400, 1413, 1422, 1455, 1463, 1464, 1480, 1496, 1510, 1706, 3048, 3053, 3062, 3071, 3106, 3120, 3136, 3138, 3147, 3167, 3177
Zero-point energy: 469.7 kJ/mol
Entropy at 298.15 K (vibrations below 60 cm^-1 counted as 60): 475.5 J/(mol K)
Rotational constants (GHz): 1.322, 0.557, 0.471